Bond dissociation enthalpies of CN=C(CCN)OC (calculated, isolated molecules, 298.15 K, machine-learned potential, ±0.5 kcal/mol)

{"bond": "C-N", "radicals_formed": "[CH3] + COC(=[N])CCN", "bond_dissociation_enthalpy_kcal_per_mol": 78.5}
{"bond": "C-C", "radicals_formed": "CN=[C]OC + [CH2]CN", "bond_dissociation_enthalpy_kcal_per_mol": 94.0}
{"bond": "C-C", "radicals_formed": "[CH2]C(=NC)OC + [CH2]N", "bond_dissociation_enthalpy_kcal_per_mol": 75.8}
{"bond": "C-N", "radicals_formed": "[CH2]CC(=NC)OC + [NH2]", "bond_dissociation_enthalpy_kcal_per_mol": 86.7}
{"bond": "C-O", "radicals_formed": "CN=[C]CCN + C[O]", "bond_dissociation_enthalpy_kcal_per_mol": 94.4}
{"bond": "C-O", "radicals_formed": "CN=C([O])CCN + [CH3]", "bond_dissociation_enthalpy_kcal_per_mol": 71.4}
{"bond": "C-H", "radicals_formed": "[CH2]N=C(CCN)OC + [H]", "bond_dissociation_enthalpy_kcal_per_mol": 89.6}
{"bond": "C-H", "radicals_formed": "CN=C([CH]CN)OC + [H]", "bond_dissociation_enthalpy_kcal_per_mol": 93.1}
{"bond": "C-H", "radicals_formed": "CN=C(C[CH]N)OC + [H]", "bond_dissociation_enthalpy_kcal_per_mol": 91.9}
{"bond": "N-H", "radicals_formed": "CN=C(CC[NH])OC + [H]", "bond_dissociation_enthalpy_kcal_per_mol": 100.1}
{"bond": "C-H", "radicals_formed": "[CH2]OC(CCN)=NC + [H]", "bond_dissociation_enthalpy_kcal_per_mol": 98.6}